Calculated effects of one substituent (isolated molecules, 298.15 K, machine-learned potential, ±2 kJ/mol)

Bond dissociation enthalpy

{"substituent": "phenyl", "molecule": "C1=CC=CC(c2ccccc2)C=C1", "product": "C1=CC=C[C](c2ccccc2)C=C1 + [H]", "bond_dissociation_enthalpy_kj_per_mol": 282}
{"substituent": "methylsulfinyl", "molecule": "CS(=O)C1C=CC=CC=C1", "product": "CS(=O)[C]1C=CC=CC=C1 + [H]", "bond_dissociation_enthalpy_kj_per_mol": 306}
{"substituent": "4-aminophenyl", "molecule": "Nc1ccc(C2C=CC=CC=C2)cc1", "product": "Nc1ccc([C]2C=CC=CC=C2)cc1 + [H]", "bond_dissociation_enthalpy_kj_per_mol": 299}
{"substituent": "cyano", "molecule": "N#CC1C=CC=CC=C1", "product": "N#C[C]1C=CC=CC=C1 + [H]", "bond_dissociation_enthalpy_kj_per_mol": 294}
{"substituent": "H", "molecule": "C1=CC=CCC=C1", "product": "[CH]1C=CC=CC=C1 + [H]", "bond_dissociation_enthalpy_kj_per_mol": 311}

{"substituent": "trifluoromethyl", "molecule": "FC(F)(F)N1CCN(C2CC2)CC1", "product": "FC(F)(F)N1C[CH]N(C2CC2)CC1 + [H]", "bond_dissociation_enthalpy_kj_per_mol": 400}
{"substituent": "acetamido", "molecule": "CC(=O)NN1CCN(C2CC2)CC1", "product": "CC(=O)NN1C[CH]N(C2CC2)CC1 + [H]", "bond_dissociation_enthalpy_kj_per_mol": 391}
{"substituent": "nitro", "molecule": "O=[N+]([O-])N1CCN(C2CC2)CC1", "product": "O=[N+]([O-])N1C[CH]N(C2CC2)CC1 + [H]", "bond_dissociation_enthalpy_kj_per_mol": 392}
{"substituent": "amino", "molecule": "NN1CCN(C2CC2)CC1", "product": "NN1C[CH]N(C2CC2)CC1 + [H]", "bond_dissociation_enthalpy_kj_per_mol": 390}
{"substituent": "hydroxymethyl", "molecule": "OCN1CCN(C2CC2)CC1", "product": "OCN1C[CH]N(C2CC2)CC1 + [H]", "bond_dissociation_enthalpy_kj_per_mol": 406}

Deprotonation enthalpy

{"substituent": "methyl", "molecule": "CC(=O)CCC(=O)O", "product": "CC(=O)C[CH-]C(=O)O", "deprotonation_enthalpy_kj_per_mol": 1534}
{"substituent": "4-chlorophenyl", "molecule": "O=C(O)CCC(=O)c1ccc(Cl)cc1", "product": "O=C(O)[CH-]CC(=O)c1ccc(Cl)cc1", "deprotonation_enthalpy_kj_per_mol": 1475}
{"substituent": "amino", "molecule": "NC(=O)CCC(=O)O", "product": "NC(=O)C[CH-]C(=O)O", "deprotonation_enthalpy_kj_per_mol": 1481}
{"substituent": "methoxy", "molecule": "COC(=O)CCC(=O)O", "product": "COC(=O)C[CH-]C(=O)O", "deprotonation_enthalpy_kj_per_mol": 1531}
{"substituent": "H", "molecule": "O=CCCC(=O)O", "product": "O=CC[CH-]C(=O)O", "deprotonation_enthalpy_kj_per_mol": 1501}